Computed conformers of COCC(=O)CC(=O)S (gas phase, atoms numbered as in the SMILES, hydrogens last, ±0.4 kJ/mol):

conformer: shape | energy above the lowest (kJ/mol)
1: C1-O2-C3-C4 163°; O2-C3-C4-O5 160°; C3-C4-C6-C7 -52°; C4-C6-C7-O8 -27°; C6-C7-S9-H17 175° | 0.0
2: C1-O2-C3-C4 -166°; O2-C3-C4-O5 -161°; C3-C4-C6-C7 54°; C4-C6-C7-O8 26°; C6-C7-S9-H17 -175° | 0.0
3: C1-O2-C3-C4 -167°; O2-C3-C4-O5 -161°; C3-C4-C6-C7 60°; C4-C6-C7-O8 12°; C6-C7-S9-H17 3° | 4.5
4: C1-O2-C3-C4 81°; O2-C3-C4-O5 -155°; C3-C4-C6-C7 49°; C4-C6-C7-O8 30°; C6-C7-S9-H17 -176° | 5.8

17
COCC(=O)CC(=O)S conformer 1, 0.0 kJ/mol
C -2.2745 -0.1346 0.4254
O -0.9332 -0.5755 0.4583
C -0.5000 -1.0412 -0.7954
C 1.0123 -1.0958 -0.8069
O 1.6072 -1.7808 -1.6021
C 1.7266 -0.2390 0.2192
C 1.2469 1.1945 0.1627
O 0.7990 1.7032 -0.8319
S 1.4624 2.0717 1.6957
H -2.9486 -0.9442 0.1346
H -2.5264 0.2009 1.4265
H -2.3884 0.6950 -0.2775
H -0.8004 -0.3541 -1.5949
H -0.8926 -2.0358 -1.0225
H 1.5548 -0.6442 1.2169
H 2.7947 -0.2617 0.0057
H 1.0603 3.2416 1.1862

17
COCC(=O)CC(=O)S conformer 2, 0.0 kJ/mol
C 1.1245 1.8835 0.8291
O 0.8109 0.8404 -0.0700
C -0.3803 1.0927 -0.7718
C -0.8375 -0.1812 -1.4490
O -1.6257 -0.1528 -2.3620
C -0.2653 -1.4779 -0.9126
C -0.4827 -1.5934 0.5803
O -1.3813 -1.0453 1.1633
S 0.6935 -2.6649 1.3779
H 1.2767 2.8268 0.2989
H 0.3250 2.0119 1.5634
H 2.0421 1.6041 1.3373
H -0.2531 1.8693 -1.5309
H -1.1820 1.3985 -0.0891
H -0.7672 -2.3082 -1.4082
H 0.8021 -1.5251 -1.1305
H 0.1004 -2.5785 2.5740

17
COCC(=O)CC(=O)S conformer 3, 4.5 kJ/mol
C -2.1198 1.1680 -0.3916
O -1.1931 0.2069 0.0694
C -0.3898 0.7167 1.1046
C 0.7713 -0.2211 1.3481
O 1.3918 -0.1897 2.3828
C 1.1200 -1.1814 0.2292
C 1.4903 -0.4307 -1.0329
O 1.6985 0.7537 -1.0655
S 1.6696 -1.3884 -2.5234
H -2.7060 0.7001 -1.1762
H -2.7847 1.4900 0.4142
H -1.5999 2.0406 -0.7952
H -0.9499 0.8334 2.0370
H 0.0369 1.6878 0.8278
H 0.2661 -1.8253 0.0213
H 1.9662 -1.7920 0.5427
H 1.3326 -2.5685 -1.9923

17
COCC(=O)CC(=O)S conformer 4, 5.8 kJ/mol
C -1.7108 -0.9274 -1.0007
O -0.2987 -0.8753 -1.0191
C 0.1761 0.3878 -1.4172
C 0.1582 1.3979 -0.2809
O 0.0885 2.5842 -0.4913
C 0.2438 0.8385 1.1290
C 1.3633 -0.1691 1.2729
O 2.3778 -0.1229 0.6289
S 1.0525 -1.3885 2.5302
H -2.1377 -0.1609 -0.3455
H -1.9905 -1.9081 -0.6286
H -2.1175 -0.7878 -2.0051
H -0.3916 0.7978 -2.2561
H 1.2157 0.2631 -1.7184
H -0.7068 0.3781 1.4026
H 0.4310 1.6670 1.8115
H 2.2468 -1.9743 2.3878